Computed proton affinities (gas phase, 298.15 K, ±1.8 kJ/mol):

CC(C)CN=CCS

ion formed: atom, proton affinity (kJ/mol)
CC(C)C[NH+]=CCS: N, 936.2

CC=NCC

CC=[NH+]CC: N, 942.0

CC=NCC(=O)OC

CC=[NH+]CC(=O)OC: N, 944.7
CC=NCC(=[OH+])OC: O, 886.4

CC=NCC(C)=O

CC=[NH+]CC(C)=O: N, 943.0

CC=NCC1CC1

CC=[NH+]CC1CC1: N, 952.3

CC=NCCN

CC=[NH+]CCN: N, 967.8
CC=NCC[NH3+]: N, 951.3